Calculated reaction thermochemistry (isolated molecules, 298.15 K, ±4 kJ/mol)

reaction	type	ΔH (kJ/mol)	ΔG (kJ/mol)
1-cyclopropylnaphthalene, c1ccc2c(C3CC3)cccc2c1 + hydrogen, [H][H] ⇌ 1-isopropylnaphthalene, CC(C)c1cccc2ccccc12	opening of the three-membered ring with hydrogen	-149.8	-115.0
1-cyclopropylnaphthalene, c1ccc2c(C3CC3)cccc2c1 + chlorine, ClCl ⇌ ClC1CC1c1cccc2ccccc12 + hydrogen chloride, Cl	chlorination of a saturated carbon	-121.6	-119.1
1-cyclopropylnaphthalene, c1ccc2c(C3CC3)cccc2c1 + chlorine, ClCl ⇌ ClC1(c2cccc3ccccc23)CC1 + hydrogen chloride, Cl	chlorination of a saturated carbon	-121.8	-118.1
1-cyclopropylnaphthalene, c1ccc2c(C3CC3)cccc2c1 + nitric acid, O[N+](=O)[O-] ⇌ O=[N+]([O-])c1ccc2cccc(C3CC3)c2c1 + water, O	nitration of the aromatic ring with nitric acid	-131.2	-125.4
1-cyclobutylnaphthalene, c1ccc2c(C3CCC3)cccc2c1 + nitric acid, O[N+](=O)[O-] ⇌ O=[N+]([O-])c1ccc(C2CCC2)c2ccccc12 + water, O	nitration of the aromatic ring with nitric acid	-114.4	-108.5
1-cyclobutylnaphthalene, c1ccc2c(C3CCC3)cccc2c1 + chlorine, ClCl ⇌ ClC1CC(c2cccc3ccccc23)C1 + hydrogen chloride, Cl	chlorination of a saturated carbon	-134.1	-131.4
1-cyclobutylnaphthalene, c1ccc2c(C3CCC3)cccc2c1 + chlorine, ClCl ⇌ Clc1cccc2cccc(C3CCC3)c12 + hydrogen chloride, Cl	chlorination of the aromatic ring	-94.5	-90.0
1-cyclobutylnaphthalene, c1ccc2c(C3CCC3)cccc2c1 + hydrogen, [H][H] ⇌ CCC(C)c1cccc2ccccc12	opening of the four-membered ring with hydrogen	-140.9	-109.6
C#CC(C=O)NC(=O)c1ccccc1 + hydrogen peroxide, OO ⇌ C#CC(NC(=O)c1ccccc1)C(=O)O + water, O	oxidation of the C(=O)-H group with hydrogen peroxide	-362.6	-353.2
C#CC(C=O)NC(=O)c1ccccc1 + hydrogen, [H][H] ⇌ C#CC(CO)NC(=O)c1ccccc1	hydrogenation of the C=O bond	-86.4	-48.3
C#CC(C=O)NC(=O)c1ccccc1 + water, O ⇌ C#CC(NC(=O)c1ccccc1)C(O)O	hydration of the carbonyl group	-45.5	4.9
C#CC(C=O)NC(=O)c1ccccc1 + methylamine, CN ⇌ C#CC(C=NC)NC(=O)c1ccccc1 + water, O	imine formation with methylamine	-26.3	-20.8
C#CC(CC)NC(=O)c1ccccc1 + nitric acid, O[N+](=O)[O-] ⇌ C#CC(CC)NC(=O)c1cccc([N+](=O)[O-])c1 + water, O	nitration of the aromatic ring with nitric acid	-125.4	-119.1
C#CC(CC)NC(=O)c1ccccc1 + chlorine, ClCl ⇌ C#CC(CC)NC(=O)c1ccccc1Cl + hydrogen chloride, Cl	chlorination of the aromatic ring	-112.8	-109.2
C#CC(CC)NC(=O)c1ccccc1 + chlorine, ClCl ⇌ C#CC(CC)NC(=O)c1ccc(Cl)cc1 + hydrogen chloride, Cl	chlorination of the aromatic ring	-122.4	-119.9
C#CC(CC)NC(=O)c1ccccc1 + methane, C ⇌ acetylene, C#C + CCC(C)NC(=O)c1ccccc1	exchange of groups with methane	19.9	20.1